Interaction energies, computed (gas phase, molecules kept rigid in the shapes that they have in contact, zero with the same shapes far apart, ±0.1 kcal/mol)

N[C@@H]1C[C@@H]1Cl and pyridine (c1ccncc1), H···N

distance (Å)	interaction energy (kcal/mol)
1.76	-2.8
1.96	-5.6
2.16	-6.2
2.36	-5.9
2.56	-5.2
2.86	-4.0
3.16	-2.9
3.66	-1.7
4.16	-1.0
5.16	-0.4
6.16	-0.2
8.16	0.0

C/[N+]([O-])=C/CN and 2-pyridone (O=c1cccc[nH]1), O···H

distance (Å)	interaction energy (kcal/mol)
1.33	-8.5
1.53	-16.2
1.73	-17.9
1.93	-16.9
2.13	-15.0
2.43	-11.9
2.73	-9.2
3.23	-6.0
3.73	-3.9
4.73	-1.9
5.73	-1.0
7.73	-0.4